Isomers, calculated (isolated molecules, 298.15 K):

C5H10O3 (±0.18 kcal/mol):

| isomer | ΔH relative to the lowest isomer listed (kcal/mol) |
| --- | --- |
| CC[C@@H](O)[C@H](O)C=O | 0.0 |
| CC[C@@H](O)[C@@H](O)C=O | 1.1 |

C11H13Br (±0.5 kcal/mol):

| isomer | ΔH relative to the lowest isomer listed (kcal/mol) |
| --- | --- |
| C=C(C)[C@@H](Br)Cc1ccccc1 | 12.0 |
| Br[C@@H]1CC[C@H](c2ccccc2)C1 | 0.0 |
| Br[C@@H](c1ccccc1)C1CCC1 | 18.7 |

C12H12N2OS (±0.3 kcal/mol):

| isomer | ΔH relative to the lowest isomer listed (kcal/mol) |
| --- | --- |
| Nc1ccc(/C(Cc2cccs2)=N/O)cc1 | 0.0 |
| Nc1ccc(/C(Cc2cccs2)=N\O)cc1 | 1.9 |